## Computed bond lengths and angles (isolated molecules, atoms numbered as in the SMILES, hydrogens last)

### C=C(C)C(O)(O)CN

| bond | length (Å) |
| --- | --- |
| C1=C2 | 1.334 |
| C2-C3 | 1.499 |
| C2-C4 | 1.514 |
| C4-O5 | 1.399 |
| C4-O6 | 1.414 |
| C4-C7 | 1.529 |
| C7-N8 | 1.459 |

| angle | value (degrees) |
| --- | --- |
| C1-C2-C3 | 122.7 |
| C1-C2-C4 | 120.7 |
| C3-C2-C4 | 116.6 |
| C2-C4-O5 | 108.0 |
| C2-C4-O6 | 112.6 |
| C2-C4-C7 | 111.8 |
| O5-C4-O6 | 110.4 |
| O5-C4-C7 | 109.8 |
| O6-C4-C7 | 104.3 |
| C4-C7-N8 | 107.8 |

### C[C@@H]1NC(=O)[C@@H]1[SiH3]

| bond | length (Å) |
| --- | --- |
| C1-C2 | 1.511 |
| C2-N3 | 1.467 |
| N3-C4 | 1.369 |
| C4=O5 | 1.202 |
| C4-C6 | 1.537 |
| C6-Si7 | 1.876 |
| C6-C2 | 1.562 |

| angle | value (degrees) |
| --- | --- |
| C1-C2-N3 | 115.0 |
| C1-C2-C6 | 119.2 |
| N3-C2-C6 | 87.0 |
| C2-N3-C4 | 95.6 |
| N3-C4-O5 | 132.8 |
| N3-C4-C6 | 91.6 |
| O5-C4-C6 | 135.6 |
| C4-C6-Si7 | 114.9 |
| C4-C6-C2 | 85.4 |
| Si7-C6-C2 | 120.1 |

### CO/C(CN(C)C)=N/CS

| bond | length (Å) |
| --- | --- |
| C1-O2 | 1.427 |
| O2-C3 | 1.349 |
| C3-C4 | 1.511 |
| C4-N5 | 1.456 |
| N5-C6 | 1.455 |
| N5-C7 | 1.453 |
| C3=N8 | 1.268 |
| N8-C9 | 1.443 |
| C9-S10 | 1.814 |

| angle | value (degrees) |
| --- | --- |
| C1-O2-C3 | 115.3 |
| O2-C3-C4 | 110.6 |
| O2-C3-N8 | 120.5 |
| C4-C3-N8 | 128.9 |
| C3-C4-N5 | 111.6 |
| C4-N5-C6 | 110.5 |
| C4-N5-C7 | 109.7 |
| C6-N5-C7 | 110.4 |
| C3-N8-C9 | 119.0 |
| N8-C9-S10 | 112.8 |